# Calculated geometry and vibrations (gas phase, Å, at the energy minimum)

## CO[C@@H]1CCC[C@@H]2CC[C@@H](N)[C@@H]21, C10H19NO

31
CO[C@@H]1CCC[C@@H]2CC[C@@H](N)[C@@H]21
H -3.1599 -0.4329 0.4969
H 0.5068 -1.1754 1.1931
H -1.7389 -0.9623 1.3725
C 0.1216 0.0179 -0.5542
H 2.5599 1.1191 -1.4151
H -0.0796 -3.2106 0.1625
H 2.6420 -0.4976 0.4545
H -0.2874 2.4829 1.8383
O 1.6874 1.6556 0.3985
H -1.8629 0.2244 -1.4247
H 0.5438 0.0591 -1.5639
C 0.3208 1.3699 0.1269
C 2.4292 1.9822 -0.7596
H -2.4482 1.2690 2.1812
H 0.0004 0.7821 2.1616
H 1.9426 2.7885 -1.3168
C 0.0629 -2.3880 -0.5377
H -2.1343 -2.4241 -0.7423
C -2.1003 -0.2209 0.6537
C -1.2757 -1.8580 -1.1044
N 2.2093 -1.2417 -0.0793
C 0.7625 -1.1926 0.1274
H -0.0653 2.1471 -0.5501
H 2.5747 -2.1142 0.2817
C -1.9117 1.1738 1.2364
C -0.4318 1.4787 1.4395
H -1.2778 -1.9323 -2.1914
H -2.3423 1.9128 0.5532
H 3.4051 2.3233 -0.4243
H 0.7043 -2.7498 -1.3419
C -1.3570 -0.3858 -0.6721

Harmonic vibrations (cm^-1): 24, 91, 118, 160, 179, 209, 243, 299, 314, 326, 365, 384, 414, 443, 474, 519, 601, 631, 711, 769, 793, 883, 887, 903, 918, 932, 938, 967, 1001, 1014, 1029, 1059, 1076, 1093, 1112, 1128, 1146, 1164, 1181, 1189, 1204, 1220, 1242, 1257, 1263, 1272, 1282, 1304, 1323, 1333, 1340, 1347, 1352, 1381, 1384, 1395, 1402, 1413, 1436, 1480, 1492, 1494, 1496, 1501, 1508, 1515, 1524, 1647, 2951, 2987, 3003, 3016, 3022, 3023, 3036, 3043, 3047, 3058, 3071, 3075, 3079, 3086, 3094, 3107, 3131, 3488, 3574
Zero-point energy: 179.3 kcal/mol
Entropy at 298.15 K (vibrations below 60 cm^-1 counted as 60): 438.9 J/(mol K)
Rotational constants (GHz): 1.165, 0.938, 0.618

## CO[C@@H]1CCC[C@H]2CC[C@@H](N)[C@@H]21, C10H19NO

31
CO[C@@H]1CCC[C@H]2CC[C@@H](N)[C@@H]21
H 0.7815 0.0694 2.9543
H -0.1216 1.4015 -1.6041
H 1.2408 2.3855 2.5090
H -1.8312 -0.8975 -2.5639
H -0.7158 0.0661 -3.5262
H 0.4965 -2.9899 -0.0228
H 1.1027 -1.3238 -2.8485
H 1.8474 0.1539 1.5587
H -1.3288 -0.8549 -0.0127
H -2.1582 2.0450 -0.6323
H -0.1018 -2.3928 -2.1590
C -0.1939 0.5884 1.0805
C 1.0518 -2.0861 0.2377
H 2.1116 -2.3309 0.1445
C -0.5047 -0.1601 -0.2137
C 0.6861 -0.9597 -0.7290
C 0.4152 2.7213 1.8776
H -0.4982 2.7483 2.4815
H -2.5227 1.6665 -2.1640
C 0.8610 -0.1776 1.8954
H -1.1134 0.6816 1.6745
H 0.6335 3.7223 1.5159
H 1.3830 -2.2164 2.3821
C -0.9082 0.6596 -1.4285
C 0.2651 -1.3656 -2.1538
H 1.5299 -0.2665 -0.7997
H -0.2904 -1.9859 1.9380
C -0.8680 -0.3847 -2.5457
O 0.2457 1.8989 0.7461
N -2.2252 1.2699 -1.2812
C 0.7304 -1.6856 1.6893

Harmonic vibrations (cm^-1): 47, 87, 102, 119, 160, 188, 228, 246, 263, 304, 377, 399, 428, 437, 478, 496, 557, 625, 689, 751, 806, 861, 880, 903, 906, 935, 949, 971, 1006, 1027, 1051, 1077, 1098, 1100, 1120, 1135, 1158, 1164, 1177, 1187, 1204, 1231, 1236, 1247, 1252, 1272, 1302, 1303, 1320, 1333, 1345, 1350, 1369, 1373, 1376, 1396, 1399, 1408, 1433, 1479, 1491, 1496, 1497, 1504, 1511, 1518, 1520, 1656, 2968, 2994, 3001, 3009, 3024, 3027, 3030, 3036, 3043, 3054, 3059, 3070, 3086, 3086, 3090, 3107, 3133, 3488, 3570
Zero-point energy: 179.0 kcal/mol
Entropy at 298.15 K (vibrations below 60 cm^-1 counted as 60): 448.8 J/(mol K)
Rotational constants (GHz): 1.116, 0.921, 0.572